Isomers, computed (isolated molecules, 298.15 K, from a machine-learned potential, ±0.03 eV)

C7H14NOP:

isomer: enthalpy above the lowest of these (eV)
CC(=O)N[C@H]1C[C@@H]1P(C)C: 0.000
C#CC[C@](N)(O)CP(C)C: 1.131
CP(C)/C(CC1CC1)=N/O: 2.103
C=CC[C@H](CP(C)C)N=O: 2.523

C11H10F3NO2:

CC(=O)[C@H](NC(=O)c1ccccc1)C(F)(F)F: 0.000
C=CN[C@H](C(=O)O)c1ccc(C(F)(F)F)cc1: 0.502
COC(=O)c1ccc(F)c2c1N(C(F)F)CC2: 0.676
O=C(CCO)/N=C/c1ccc(C(F)(F)F)cc1: 0.772
O=C1N[C@H](Cc2ccccc2)[C@H]1OC(F)(F)F: 0.840
CO[C@](O)(Cc1ccc(C#N)cc1)C(F)(F)F: 0.931
COc1ccc([C@H](C#N)COC(F)(F)F)cc1: 1.255
COCC(=O)/N=C/c1ccc(C(F)(F)F)cc1: 1.390